Effects of one substituent (calculated, isolated molecules, 298.15 K, ±0.03 eV)

Addition of hydrogen cyanide to the carbonyl group with C#N:

substituent: molecule; product; reaction enthalpy (eV)
aminomethyl: C#CCC(=O)CCN; C#CCC(O)(C#N)CCN; -0.613
dimethylamino: C#CCC(=O)CN(C)C; C#CCC(O)(C#N)CN(C)C; -0.609
methoxycarbonyl: C#CCC(=O)CC(=O)OC; C#CCC(O)(C#N)CC(=O)OC; -0.602
vinyl: C#CCC(=O)CC=C; C#CCC(O)(C#N)CC=C; -0.571
hydroxymethyl: C#CCC(=O)CCO; C#CCC(O)(C#N)CCO; -0.540
ethyl: C#CCC(=O)CCC; C#CCC(O)(C#N)CCC; -0.529
benzyl: C#CCC(=O)CCc1ccccc1; C#CCC(O)(C#N)CCc1ccccc1; -0.522
isopropyl: C#CCC(=O)CC(C)C; C#CCC(O)(C#N)CC(C)C; -0.453

Bond dissociation enthalpy:

substituent: molecule; product; bond dissociation enthalpy (eV)
methylthio: CSCNC(=O)c1cccc(C2CC2)c1; CSC[N]C(=O)c1cccc(C2CC2)c1 + [H]; 4.592
cyclopropyl: O=C(NCC1CC1)c1cccc(C2CC2)c1; O=C([N]CC1CC1)c1cccc(C2CC2)c1 + [H]; 4.594
methyl: CCNC(=O)c1cccc(C2CC2)c1; CC[N]C(=O)c1cccc(C2CC2)c1 + [H]; 4.598
cyano: N#CCNC(=O)c1cccc(C2CC2)c1; N#CC[N]C(=O)c1cccc(C2CC2)c1 + [H]; 4.626
ethynyl: C#CCNC(=O)c1cccc(C2CC2)c1; C#CC[N]C(=O)c1cccc(C2CC2)c1 + [H]; 4.642
aminomethyl: NCCNC(=O)c1cccc(C2CC2)c1; NCC[N]C(=O)c1cccc(C2CC2)c1 + [H]; 4.642
fluoro: O=C(NCF)c1cccc(C2CC2)c1; O=C([N]CF)c1cccc(C2CC2)c1 + [H]; 4.679
acetoxy: CC(=O)OCNC(=O)c1cccc(C2CC2)c1; CC(=O)OC[N]C(=O)c1cccc(C2CC2)c1 + [H]; 4.679

Hydrogenation of the C=O bond with [H][H]:

vinyl: C=CC(O)CC(=O)C[Si](C)(C)C; C=CC(O)CC(O)C[Si](C)(C)C; -0.456
H: C[Si](C)(C)CC(=O)CCO; C[Si](C)(C)CC(O)CCO; -0.433
trifluoromethyl: C[Si](C)(C)CC(=O)CC(O)C(F)(F)F; C[Si](C)(C)CC(O)CC(O)C(F)(F)F; -0.416
hydroxymethyl: C[Si](C)(C)CC(=O)CC(O)CO; C[Si](C)(C)CC(O)CC(O)CO; -0.397
benzyl: C[Si](C)(C)CC(=O)CC(O)Cc1ccccc1; C[Si](C)(C)CC(O)CC(O)Cc1ccccc1; -0.360
chloromethyl: C[Si](C)(C)CC(=O)CC(O)CCl; C[Si](C)(C)CC(O)CC(O)CCl; -0.343